**Calculated acidities (gas phase, 298.15 K, from a machine-learned potential, ±0.02 eV)**

C#CCN=CCC(=O)OC

ion formed: atom, deprotonation enthalpy (eV)
C#CCN=C[CH-]C(=O)OC: C, 14.925
[C-]#CCN=CCC(=O)OC: C, 16.066

C#CCN=CCC(C)=O

C#CCN=C[CH-]C(C)=O: C, 14.845
C#CCN=CCC([CH2-])=O: C, 15.584
[C-]#CCN=CCC(C)=O: C, 16.001

C#CCN=CCC(N)=O

C#CCN=C[CH-]C(N)=O: C, 14.983
C#CCN=CCC([NH-])=O: N, 15.381
[C-]#CCN=CCC(N)=O: C, 15.687